Conformers of O=C(O)[C@H]1CCC=C[C@H]1c1ccc([N+](=O)[O-])cc1, calculated (isolated molecules, atoms numbered as in the SMILES, hydrogens last, ±0.1 kcal/mol)

conformer	shape	ΔE (kcal/mol)
1	O1-C2-O3-H19 -1°; O1-C2-C4-C5 -11°; C8-C9-C10-C11 39°; C12-C13-N14-O15 -178°	0.00
2	O1-C2-O3-H19 -1°; O1-C2-C4-C5 -61°; C8-C9-C10-C11 -146°; C12-C13-N14-O15 1°	1.62
3	O1-C2-O3-H19 0°; O1-C2-C4-C5 -85°; C8-C9-C10-C11 -151°; C12-C13-N14-O15 -2°	1.65
4	O1-C2-O3-H19 1°; O1-C2-C4-C5 112°; C8-C9-C10-C11 -151°; C12-C13-N14-O15 -179°	2.97